Computed geometry (isolated molecules, Å, at the energy minimum):

22
C6H13ClN2
H 2.97 -1.01 -1.08
H 0.96 -1.01 -2.38
H 1.62 0.97 0.50
C -1.90 -0.49 0.59
H 0.69 -1.27 0.07
N 2.62 -0.10 -1.36
H -1.89 1.62 1.00
C -1.11 -0.44 -0.72
C -0.05 0.83 1.64
H -1.31 -1.32 -1.33
C 1.20 -0.19 -1.70
C -1.55 0.70 1.47
H 0.23 1.72 2.21
H -2.97 -0.50 0.39
Cl 0.51 -0.54 2.81
N 0.63 0.81 0.41
H 0.91 0.75 -2.19
H -2.02 0.62 2.45
H -1.66 -1.42 1.12
C 0.38 -0.34 -0.44
H 3.16 0.18 -2.16
H -1.42 0.44 -1.30
SMILES: NC[C@@H]1CCC[C@@H](Cl)N1

22
C6H13ClN2
H 1.47 -0.43 -0.20
C 0.57 -1.33 1.52
H -1.89 1.61 -0.72
H 0.00 3.05 0.00
N -0.61 -0.72 -0.51
H -0.28 -1.13 2.17
N 0.61 -2.71 1.04
H 1.13 2.06 -0.92
H 1.10 -3.30 1.69
H 1.21 1.36 1.44
H -0.46 -1.67 -0.82
H -0.54 1.13 1.46
C -0.70 0.13 -1.67
C -0.94 1.57 -1.25
C 0.19 2.03 -0.35
C 0.35 1.08 0.83
H -0.33 -3.08 0.98
C 0.52 -0.35 0.35
H -1.02 2.19 -2.14
Cl -2.04 -0.46 -2.69
H 0.19 0.08 -2.31
H 1.48 -1.13 2.09
SMILES: NC[C@@H]1CCC[C@H](Cl)N1

24
C6H15N3
C 0.96 1.66 0.86
N -2.38 -1.03 -1.57
H 2.17 0.42 2.17
C 0.18 1.54 -0.44
H -0.51 -1.67 -0.21
C -1.48 0.12 -1.70
H -2.72 -1.31 -2.48
H -0.41 2.44 -0.62
H 0.26 1.89 1.67
H -3.19 -0.78 -1.02
N 0.09 -0.86 -0.14
H 0.02 -0.71 1.98
H 0.88 1.42 -1.28
C 0.75 -0.83 1.16
C 1.70 0.37 1.19
H 2.48 0.19 0.45
H 0.86 -2.83 1.50
N 1.49 -2.04 1.43
H 1.67 2.49 0.82
H -1.46 0.48 0.41
H -0.76 -0.10 -2.48
H 2.11 -2.23 0.65
H -2.00 1.05 -1.96
C -0.72 0.32 -0.40
SMILES: NC[C@@H]1CCC[C@H](N)N1

32
C12H18N2
H 0.86 2.15 -0.25
H -0.96 -1.89 1.41
H 1.78 -0.88 2.24
C -0.79 1.56 -3.69
H -0.36 3.63 -4.09
H 2.15 -0.16 -0.29
C 0.31 3.03 -2.14
N -2.17 -0.09 2.95
H -1.26 1.39 -4.65
H 0.70 4.01 -1.88
C -0.69 0.52 -2.77
H -0.17 0.26 3.39
H -0.62 -1.23 -0.89
H 2.63 -2.46 0.52
C -0.29 -1.08 1.75
C -0.09 0.72 -1.53
H -2.81 -0.87 2.89
C 1.47 -0.98 -0.54
C -0.29 2.82 -3.37
H -0.68 -1.37 3.83
C 0.41 1.99 -1.22
H 0.99 -2.96 0.14
H 1.73 -1.32 -1.55
C 0.05 -0.42 -0.56
H -2.44 0.45 3.75
N -0.28 0.02 0.80
H -1.19 0.46 0.81
H 1.13 -2.50 2.55
C -0.79 -0.58 3.08
H -1.09 -0.45 -3.01
C 1.12 -1.66 1.84
C 1.60 -2.11 0.47
SMILES: NC[C@@H]1CCC[C@H](c2ccccc2)N1

20
C6H10BrNO2
H 1.02 -1.59 -1.28
N 0.46 -0.97 0.68
H -0.30 0.55 -2.15
Br 0.11 -3.57 -0.17
H 1.26 -1.35 1.17
C -0.66 1.05 -0.09
H -2.00 0.68 -1.74
O 1.68 0.48 2.62
H 1.43 0.66 -0.29
C -1.04 0.33 -1.37
O 0.95 2.41 1.75
H -1.44 0.92 0.66
C 0.20 -1.67 -0.55
H -0.53 2.12 -0.27
C -1.10 -1.19 -1.16
C 1.14 1.08 1.73
H 1.34 2.73 2.58
H -1.90 -1.44 -0.47
H -1.28 -1.71 -2.10
C 0.64 0.46 0.45
SMILES: O=C(O)[C@@H]1CCC[C@H](Br)N1

27
C9H15NO2
H -1.01 -0.94 -3.02
H -1.52 -0.41 1.07
N -1.20 0.03 0.21
C 0.25 1.34 1.62
C 0.34 0.68 2.97
H 1.20 -0.61 -1.95
C -0.74 -2.25 -0.64
H 0.84 -0.41 0.58
H -0.36 -3.88 -1.47
H 0.38 -0.40 3.00
C 0.53 0.25 -2.06
H -0.33 2.24 1.55
H -2.45 -1.10 -0.99
H 0.84 0.76 -2.97
H -0.17 1.14 3.80
C 1.53 1.41 2.39
H -1.56 0.61 -2.39
O -0.73 -3.03 -1.75
C -0.91 -0.24 -2.20
O -0.34 -2.64 0.42
H 1.81 2.35 2.83
C -1.38 -0.89 -0.90
C 0.19 0.46 0.41
H 0.07 2.06 -1.00
H 2.36 0.80 2.05
H 1.70 1.47 -0.71
C 0.67 1.16 -0.85
SMILES: O=C(O)[C@@H]1CCC[C@@H](C2CC2)N1